Isomers of C7H9ClO2, computed (gas phase, 298.15 K, ±0.8 kJ/mol):

isomer               ΔH relative to the lowest isomer listed (kJ/mol)
COC(=O)/C=C/C=C\CCl  6
COC(=O)/C=C/C=C/CCl  0
COC(=O)/C=C\C=C/CCl  14
COC(=O)/C=C\C=C\CCl  5